## Proton affinities, computed (isolated molecules, 298.15 K, ±0.5 kcal/mol)

### NC(=O)CCBr

{"ion_formed": "NC(=[OH+])CCBr", "atom": "O", "proton_affinity_kcal_per_mol": 209.0}

### CC(=O)C1CC(CO)CCC1=O

{"ion_formed": "CC(=O)C1CC(CO)CCC1=[OH+]", "atom": "O", "proton_affinity_kcal_per_mol": 215.6}
{"ion_formed": "CC(=[OH+])C1CC(CO)CCC1=O", "atom": "O", "proton_affinity_kcal_per_mol": 213.5}

### C#Cc1ccc2nc(C(F)(F)F)[nH]c2c1

{"ion_formed": "C#Cc1ccc2[nH+]c(C(F)(F)F)[nH]c2c1", "atom": "N", "proton_affinity_kcal_per_mol": 215.9}

### CC(CO)C1CCC1

{"ion_formed": "CC(C[OH2+])C1CCC1", "atom": "O", "proton_affinity_kcal_per_mol": 193.8}